Spiral of single atoms of P, P28, calculated

Start (Å):
P (-1.84, -0.11, 0.02); P (-1.56, -1.82, -0.10); P (0.22, -2.78, 0.02); P (1.95, -2.39, 0.02); P (3.30, -1.16, 0.06); P (3.63, 0.71, -0.03); P (3.11, 2.54, 0.00); P (1.83, 3.86, -0.07); P (-0.07, 4.51, -0.00); P (-1.94, 4.33, -0.05); P (-3.49, 3.44, -0.03); P (-4.69, 2.13, -0.05); P (-5.44, 0.35, -0.00); P (-5.33, -1.55, -0.05); P (-4.76, -3.27, -0.07); P (-3.60, -4.69, 0.09); P (-2.01, -5.65, -0.03); P (-0.20, -6.38, 0.04); P (1.58, -6.35, 0.04); P (3.32, -5.72, -0.02); P (4.92, -4.67, -0.03); P (6.23, -3.18, -0.10); P (6.90, -1.61, 0.07); P (7.15, 0.24, 0.07); P (7.16, 2.18, 0.01); P (6.42, 3.94, 0.02); P (5.39, 5.37, -0.01); P (4.12, 6.87, -0.00)

Relaxed: P14 and 7 P2
Energy released: 829 kcal/mol, ±2%

Relaxed positions (Å):
P -2.71 -1.20 -0.33
P -2.82 -0.96 -2.21
P 1.60 -2.30 1.52
P 0.88 -0.95 0.40
P 4.74 -1.18 -0.28
P 4.41 0.14 1.39
P 2.98 1.77 1.19
P 0.81 3.67 -0.62
P 0.74 4.65 1.21
P -1.02 3.80 1.94
P -1.78 2.36 0.59
P -0.58 2.21 -1.10
P -5.47 1.43 0.42
P -6.13 0.70 2.04
P -6.03 -2.98 0.67
P -5.31 -4.01 2.09
P -2.21 -4.96 -0.26
P -0.95 -5.09 1.14
P 2.23 -5.83 -0.91
P 2.77 -4.27 -1.83
P 7.28 -5.16 -2.22
P 6.50 -3.45 -2.46
P 6.79 -0.95 0.01
P 6.50 0.70 1.50
P 7.11 1.84 -0.27
P 5.68 2.77 -1.39
P 3.69 2.56 -0.58
P 2.60 3.80 -1.83